# Bond strengths (calculated, isolated molecules, 298.15 K, machine-learned potential, ±0.5 kcal/mol)

## NCOC(=O)NCC(F)(F)F

bond: radicals formed, bond dissociation enthalpy (kcal/mol)
C-F: NCOC(=O)NC[C](F)F + [F], 127.9
N-H: NCOC(=O)[N]CC(F)(F)F + [H], 109.3
N-H: [NH]COC(=O)NCC(F)(F)F + [H], 103.6
C-N: NCO[C]=O + [NH]CC(F)(F)F, 101.1
C-O: NC[O] + O=[C]NCC(F)(F)F, 100.0
C-H: N[CH]OC(=O)NCC(F)(F)F + [H], 97.5
C-N: [NH]C(=O)OCN + [CH2]C(F)(F)F, 95.9
C-H: NCOC(=O)N[CH]C(F)(F)F + [H], 93.1
C-C: [CH2]NC(=O)OCN + F[C](F)F, 91.3
C-N: [NH2] + [CH2]OC(=O)NCC(F)(F)F, 91.0
C-O: [CH2]N + [O]C(=O)NCC(F)(F)F, 88.8

## NCOC(=O)NCC(N)=O

N-H: [NH]C(=O)CNC(=O)OCN + [H], 113.7
N-H: NCOC(=O)[N]CC(N)=O + [H], 108.6
N-H: [NH]COC(=O)NCC(N)=O + [H], 103.6
C-N: NCOC(=O)NC[C]=O + [NH2], 100.1
C-N: NCO[C]=O + [NH]CC(N)=O, 99.4
C-O: NC[O] + NC(=O)CN[C]=O, 99.4
C-H: N[CH]OC(=O)NCC(N)=O + [H], 97.3
C-N: [NH]C(=O)OCN + [CH2]C(N)=O, 92.6
C-N: [NH2] + [CH2]OC(=O)NCC(N)=O, 90.9
C-O: [CH2]N + NC(=O)CNC([O])=O, 88.1
C-H: NCOC(=O)N[CH]C(N)=O + [H], 84.8
C-C: [CH2]NC(=O)OCN + N[C]=O, 80.4

## NCOC(=O)NCC=O

N-H: NCOC(=O)[N]CC=O + [H], 109.5
N-H: [NH]COC(=O)NCC=O + [H], 103.5
C-N: NCO[C]=O + [NH]CC=O, 101.1
C-O: NC[O] + O=[C]NCC=O, 99.4
C-H: N[CH]OC(=O)NCC=O + [H], 97.5
C-N: [NH2] + [CH2]OC(=O)NCC=O, 90.8
C-H: NCOC(=O)NC[C]=O + [H], 90.2
C-N: [NH]C(=O)OCN + [CH2]C=O, 88.3
C-O: [CH2]N + [O]C(=O)NCC=O, 88.1
C-H: NCOC(=O)N[CH]C=O + [H], 79.1
C-C: [CH2]NC(=O)OCN + [CH]=O, 76.1

## NCOC(=O)NCCO

N-H: NCOC(=O)[N]CCO + [H], 107.2
O-H: NCOC(=O)NCC[O] + [H], 105.8
N-H: [NH]COC(=O)NCCO + [H], 103.7
C-N: NCO[C]=O + [NH]CCO, 100.3
C-O: NC[O] + O=[C]NCCO, 99.2
C-H: N[CH]OC(=O)NCCO + [H], 97.7
C-N: [NH]C(=O)OCN + [CH2]CO, 96.7
C-O: [CH2]CNC(=O)OCN + [OH], 96.5
C-H: NCOC(=O)N[CH]CO + [H], 94.2
C-H: NCOC(=O)NC[CH]O + [H], 92.8
C-N: [NH2] + [CH2]OC(=O)NCCO, 90.9
C-O: [CH2]N + [O]C(=O)NCCO, 87.6
C-C: [CH2]NC(=O)OCN + [CH2]O, 80.4

## NCOC(=O)NCCc1ccccc1

C-H: NCOC(=O)NCCc1cc[c]cc1 + [H], 112.9
C-H: NCOC(=O)NCCc1c[c]ccc1 + [H], 112.5
C-H: NCOC(=O)NCCc1[c]cccc1 + [H], 112.4
N-H: NCOC(=O)[N]CCc1ccccc1 + [H], 107.9
C-C: [CH2]CNC(=O)OCN + [c]1ccccc1, 104.6
N-H: [NH]COC(=O)NCCc1ccccc1 + [H], 103.6
C-N: NCO[C]=O + [NH]CCc1ccccc1, 101.4
C-O: NC[O] + O=[C]NCCc1ccccc1, 98.7
C-H: N[CH]OC(=O)NCCc1ccccc1 + [H], 98.2
C-N: [NH]C(=O)OCN + [CH2]Cc1ccccc1, 96.5
C-H: NCOC(=O)N[CH]Cc1ccccc1 + [H], 94.0
C-H: NCOC(=O)NC[CH]c1ccccc1 + [H], 90.6
C-N: [NH2] + [CH2]OC(=O)NCCc1ccccc1, 90.2
C-O: [CH2]N + [O]C(=O)NCCc1ccccc1, 87.0
C-C: [CH2]NC(=O)OCN + [CH2]c1ccccc1, 70.9

## NCOC(=O)NCF

N-H: NCOC(=O)[N]CF + [H], 111.2
C-F: [CH2]NC(=O)OCN + [F], 109.3
N-H: [NH]COC(=O)NCF + [H], 104.5
C-N: [NH]C(=O)OCN + [CH2]F, 101.4
C-H: NCOC(=O)N[CH]F + [H], 101.0
C-O: NC[O] + O=[C]NCF, 100.9
C-N: NCO[C]=O + [NH]CF, 100.9
C-H: N[CH]OC(=O)NCF + [H], 99.3
C-N: [NH2] + [CH2]OC(=O)NCF, 91.7
C-O: [CH2]N + [O]C(=O)NCF, 89.4